Vibrations (calculated, isolated molecules, harmonic)

**CSCCc1cccc(Br)c1, C9H11BrS**

Vibrational wavenumbers, cm⁻¹: 29, 58, 87, 122, 169, 180, 199, 242, 284, 316, 381, 386, 446, 513, 588, 671, 679, 703, 743, 789, 814, 878, 909, 925, 953, 977, 993, 999, 1015, 1034, 1096, 1114, 1164, 1186, 1225, 1236, 1299, 1323, 1333, 1360, 1371, 1458, 1462, 1474, 1488, 1492, 1512, 1617, 1643, 3033, 3044, 3048, 3092, 3107, 3136, 3148, 3185, 3187, 3201, 3216
Zero-point energy: 463 kJ/mol
Entropy at 298.15 K (vibrations below 60 cm^-1 counted as 60): 454.9 J/(mol K)
Rotational constants (GHz): 1.300, 0.326, 0.310

**C#CCNC(=O)Nc1ccc(F)cc1, C10H9FN2O**

Vibrational wavenumbers, cm⁻¹: 19, 24, 57, 69, 124, 168, 218, 273, 287, 309, 354, 372, 416, 424, 429, 506, 518, 540, 598, 642, 646, 674, 713, 747, 764, 806, 815, 854, 873, 938, 942, 958, 979, 1032, 1068, 1121, 1138, 1179, 1225, 1258, 1279, 1299, 1322, 1338, 1383, 1437, 1473, 1528, 1555, 1575, 1655, 1667, 1776, 2176, 3078, 3134, 3172, 3214, 3218, 3258, 3462, 3609, 3636
Zero-point energy: 456 kJ/mol
Entropy at 298.15 K (vibrations below 60 cm^-1 counted as 60): 476.9 J/(mol K)
Rotational constants (GHz): 2.299, 0.258, 0.249

**COC/C=C/N(C)Cc1ccco1, C10H15NO2**

Vibrational wavenumbers, cm⁻¹: 18, 37, 50, 81, 104, 132, 176, 186, 236, 263, 287, 311, 363, 377, 424, 470, 524, 608, 611, 648, 744, 762, 816, 824, 871, 880, 899, 926, 936, 966, 972, 994, 1033, 1091, 1107, 1108, 1148, 1157, 1172, 1185, 1196, 1212, 1242, 1251, 1288, 1309, 1322, 1367, 1378, 1400, 1405, 1431, 1460, 1473, 1476, 1493, 1494, 1498, 1521, 1521, 1542, 1633, 1708, 2981, 2985, 2992, 3055, 3061, 3090, 3090, 3116, 3135, 3136, 3141, 3186, 3254, 3267, 3292
Zero-point energy: 627 kJ/mol
Entropy at 298.15 K (vibrations below 60 cm^-1 counted as 60): 485.6 J/(mol K)
Rotational constants (GHz): 1.140, 0.499, 0.392

**CO/C(CC(C)(C)C)=N/CC1CC1, C11H21NO**

Vibrational wavenumbers, cm⁻¹: 25, 40, 61, 75, 99, 126, 196, 215, 237, 242, 255, 286, 296, 305, 309, 366, 370, 389, 423, 440, 474, 485, 612, 702, 779, 781, 813, 840, 854, 902, 926, 940, 953, 957, 960, 964, 1029, 1033, 1049, 1056, 1074, 1088, 1109, 1137, 1181, 1184, 1187, 1200, 1223, 1228, 1240, 1279, 1288, 1299, 1328, 1348, 1365, 1402, 1406, 1430, 1432, 1471, 1474, 1480, 1486, 1488, 1489, 1492, 1508, 1509, 1513, 1514, 1521, 1525, 1732, 3010, 3022, 3025, 3032, 3052, 3054, 3059, 3098, 3100, 3102, 3106, 3106, 3109, 3119, 3129, 3138, 3144, 3161, 3175, 3225, 3238
Zero-point energy: 806 kJ/mol
Entropy at 298.15 K (vibrations below 60 cm^-1 counted as 60): 512.2 J/(mol K)
Rotational constants (GHz): 1.008, 0.502, 0.388